**Tautomers, computed (gas phase, 298.15 K, from a machine-learned potential, ±3 kJ/mol)**

tautomer A: tautomer B; ΔH (A to B) (kJ/mol); ΔG (A to B) (kJ/mol)
- O=CC1C=CC2=NC(C(F)(F)F)=NC2=C1: O=Cc1ccc2nc(C(F)(F)F)[nH]c2c1; -159; -156
- O=Cc1ccc2[nH]c(C(F)(F)F)nc2c1: O=Cc1ccc2nc(C(F)(F)F)[nH]c2c1; 1; 1
- OC=c1ccc2c(c1)N=C(C(F)(F)F)N=2: O=Cc1ccc2nc(C(F)(F)F)[nH]c2c1; -121; -122
- OC=c1ccc2c(c1)N=C(C1CC1)N=2: O=Cc1ccc2nc(C3CC3)[nH]c2c1; -124; -124
- O=CC1C=CC2=NC(C3CC3)=NC2=C1: O=Cc1ccc2nc(C3CC3)[nH]c2c1; -155; -152
- O=Cc1ccc2[nH]c(C3CC3)nc2c1: O=Cc1ccc2nc(C3CC3)[nH]c2c1; -3; -3